Calculated positions (bohr), a relaxed molecule. Atoms in no particular order

atom x y z
H1 6.394 0.960 1.454
H2 2.500 3.008 2.847
H3 1.724 -2.603 1.544
C4 -2.310 -1.661 -3.466
C5 -1.086 2.120 1.300
O6 3.494 -0.175 -1.084
H7 -0.600 2.743 -0.598
S8 -4.436 -0.362 -1.260
C9 5.312 -0.672 0.858
H10 0.777 0.788 4.649
H11 -2.125 3.620 2.245
H12 -1.743 -3.514 -2.796
C13 2.611 -0.762 1.411
O14 -2.708 -0.079 1.165
H15 -0.680 -0.428 -3.668
O16 -5.162 2.090 -2.102
C17 1.266 1.360 2.731
O18 -6.262 -2.215 -0.617
H19 6.361 -2.411 0.628
H20 -3.327 -1.810 -5.244

SMILES: CS(=O)(=O)OCC[C@@H]1CO1